## Bond strengths, computed (gas phase, 298.15 K, from a machine-learned potential, ±0.5 kcal/mol)

### COc1cc([N+](=O)[O-])on1

| bond | radicals formed | bond dissociation enthalpy (kcal/mol) |
| --- | --- | --- |
| C-H | COc1[c]c([N+](=O)[O-])on1 + [H] | 124.0 |
| C-O | C[O] + O=[N+]([O-])c1c[c]no1 | 109.7 |
| C-H | [CH2]Oc1cc([N+](=O)[O-])on1 + [H] | 100.5 |
| C-O | [CH3] + [O]c1cc([N+](=O)[O-])on1 | 74.8 |
| C-N | COc1c[c]on1 + O=[N+][O-] | 69.9 |

### COc1cc([SiH3])on1

| bond | radicals formed | bond dissociation enthalpy (kcal/mol) |
| --- | --- | --- |
| C-H | COc1[c]c([SiH3])on1 + [H] | 121.8 |
| C-O | C[O] + [SiH3]c1c[c]no1 | 107.9 |
| C-Si | COc1c[c]on1 + [SiH3] | 105.0 |
| C-H | [CH2]Oc1cc([SiH3])on1 + [H] | 99.7 |
| Si-H | COc1cc([SiH2])on1 + [H] | 90.9 |
| C-O | [CH3] + [O]c1cc([SiH3])on1 | 71.4 |

### COc1cc([Si](C)(C)C)on1

| bond | radicals formed | bond dissociation enthalpy (kcal/mol) |
| --- | --- | --- |
| C-H | COc1[c]c([Si](C)(C)C)on1 + [H] | 121.5 |
| C-Si | COc1c[c]on1 + C[Si](C)C | 111.9 |
| C-O | C[O] + C[Si](C)(C)c1c[c]no1 | 107.5 |
| C-H | [CH2][Si](C)(C)c1cc(OC)no1 + [H] | 101.7 |
| C-H | [CH2]Oc1cc([Si](C)(C)C)on1 + [H] | 99.4 |
| C-Si | COc1cc([Si](C)C)on1 + [CH3] | 92.3 |
| C-O | [CH3] + C[Si](C)(C)c1cc([O])no1 | 70.4 |

### COc1ccc(-c2ccno2)cc1

| bond | radicals formed | bond dissociation enthalpy (kcal/mol) |
| --- | --- | --- |
| C-C | COc1cc[c]cc1 + [c]1ccno1 | 128.0 |
| C-H | COc1ccc(-c2[c]cno2)cc1 + [H] | 121.0 |
| C-H | COc1ccc(-c2c[c]no2)cc1 + [H] | 116.8 |
| C-H | COc1[c]cc(-c2ccno2)cc1 + [H] | 112.9 |
| C-H | COc1c[c]c(-c2ccno2)cc1 + [H] | 112.9 |
| C-O | C[O] + [c]1ccc(-c2ccno2)cc1 | 102.7 |
| C-H | [CH2]Oc1ccc(-c2ccno2)cc1 + [H] | 98.0 |
| C-O | [CH3] + [O]c1ccc(-c2ccno2)cc1 | 63.6 |